## Computed bonds broken and formed (isolated molecules, 298.15 K, bond dissociation enthalpies in kJ/mol, from a machine-learned potential, ±2 kJ/mol)

O=Cc1cccc2cc([N+](=O)[O-])[nH]c12 + [H][H] → O=[N+]([O-])c1cc2ccccc2[nH]1 + C=O
Broken: C-C in O=Cc1cccc2cc([N+](=O)[O-])[nH]c12 436, H-H in [H][H] 435
Formed: C-H in O=[N+]([O-])c1cc2ccccc2[nH]1 478, C-H in C=O 368
ΔH = 871 - 846 = 25 kJ/mol